**Bond dissociation enthalpies (calculated, gas phase, 298.15 K, ±2 kJ/mol)**

CCc1cccnc1C1CC1

bond	radicals formed	bond dissociation enthalpy (kJ/mol)
C-H	CCc1c[c]cnc1C1CC1 + hydrogen atom, [H]	474.5
C-H	CCc1[c]ccnc1C1CC1 + hydrogen atom, [H]	467.2
C-C	CCc1[c]nccc1 + [CH]1CC1	457.6
C-H	CCc1cccnc1C1[CH]C1 + hydrogen atom, [H]	455.1
C-H	CCc1cc[c]nc1C1CC1 + hydrogen atom, [H]	447.6
C-C	ethyl radical, [CH2]C + [c]1cccnc1C1CC1	425.3
C-H	[CH2]Cc1cccnc1C1CC1 + hydrogen atom, [H]	424.9
C-H	CCc1cccnc1[C]1CC1 + hydrogen atom, [H]	419.7
C-H	C[CH]c1cccnc1C1CC1 + hydrogen atom, [H]	369.1
C-C	methyl radical, [CH3] + [CH2]c1cccnc1C1CC1	326.5

C#CCSCO

bond	radicals formed	bond dissociation enthalpy (kJ/mol)
C-H	[C]#CCSCO + hydrogen atom, [H]	558.1
C-C	[C]#C + [CH2]SCO	491.5
O-H	C#CCSC[O] + hydrogen atom, [H]	439.3
C-H	C#CCS[CH]O + hydrogen atom, [H]	390.1
C-O	C#CCS[CH2] + hydroxyl radical, [OH]	372.9
C-H	C#C[CH]SCO + hydrogen atom, [H]	346.2
C-S	C#CC[S] + [CH2]O	309.0
C-S	C#C[CH2] + OC[S]	260.6

c1ccc(CNc2ccncc2)cc1

bond	radicals formed	bond dissociation enthalpy (kJ/mol)
C-H	[c]1cnccc1NCc1ccccc1 + hydrogen atom, [H]	474.1
C-H	[c]1ccc(CNc2ccncc2)cc1 + hydrogen atom, [H]	472.7
C-H	[c]1cccc(CNc2ccncc2)c1 + hydrogen atom, [H]	470.9
C-H	[c]1ccccc1CNc1ccncc1 + hydrogen atom, [H]	470.6
C-H	[c]1cc(NCc2ccccc2)ccn1 + hydrogen atom, [H]	448.0
C-N	[NH]Cc1ccccc1 + [c]1ccncc1	431.5
C-C	phenyl radical, [c]1ccccc1 + [CH2]Nc1ccncc1	394.7
N-H	c1ccc(C[N]c2ccncc2)cc1 + hydrogen atom, [H]	393.7
C-H	[CH](Nc1ccncc1)c1ccccc1 + hydrogen atom, [H]	338.2
C-N	benzyl radical, [CH2]c1ccccc1 + [NH]c1ccncc1	276.6

CCNC(=O)c1cccc(C(F)(F)F)c1

bond	radicals formed	bond dissociation enthalpy (kJ/mol)
C-F	CCNC(=O)c1cccc([C](F)F)c1 + fluorine atom, [F]	499.6
C-H	CCNC(=O)c1cc[c]c(C(F)(F)F)c1 + hydrogen atom, [H]	478.5
C-H	CCNC(=O)c1c[c]cc(C(F)(F)F)c1 + hydrogen atom, [H]	474.5
C-H	CCNC(=O)c1[c]c(C(F)(F)F)ccc1 + hydrogen atom, [H]	468.8
C-H	CCNC(=O)c1[c]ccc(C(F)(F)F)c1 + hydrogen atom, [H]	466.5
C-C	CCNC(=O)c1c[c]ccc1 + F[C](F)F	461.5
N-H	CC[N]C(=O)c1cccc(C(F)(F)F)c1 + hydrogen atom, [H]	445.3
C-H	[CH2]CNC(=O)c1cccc(C(F)(F)F)c1 + hydrogen atom, [H]	428.8
C-C	CCN[C]=O + FC(F)(F)c1c[c]ccc1	423.8
C-N	CC[NH] + O=[C]c1cccc(C(F)(F)F)c1	406.6
C-N	ethyl radical, [CH2]C + [NH]C(=O)c1cccc(C(F)(F)F)c1	397.0
C-H	C[CH]NC(=O)c1cccc(C(F)(F)F)c1 + hydrogen atom, [H]	387.2
C-C	methyl radical, [CH3] + [CH2]NC(=O)c1cccc(C(F)(F)F)c1	349.5

CS(=O)(=O)COC(=O)NCCc1ccccc1

bond	radicals formed	bond dissociation enthalpy (kJ/mol)
C-H	CS(=O)(=O)COC(=O)NCCc1cc[c]cc1 + hydrogen atom, [H]	472.2
C-H	CS(=O)(=O)COC(=O)NCCc1c[c]ccc1 + hydrogen atom, [H]	470.7
C-H	CS(=O)(=O)COC(=O)NCCc1[c]cccc1 + hydrogen atom, [H]	469.3
N-H	CS(=O)(=O)COC(=O)[N]CCc1ccccc1 + hydrogen atom, [H]	464.0
C-N	CS(=O)(=O)CO[C]=O + [NH]CCc1ccccc1	443.8
C-C	[CH2]CNC(=O)OCS(C)(=O)=O + phenyl radical, [c]1ccccc1	439.8
C-H	[CH2]S(=O)(=O)COC(=O)NCCc1ccccc1 + hydrogen atom, [H]	436.5
C-O	CS(=O)(=O)C[O] + O=[C]NCCc1ccccc1	422.1
C-N	CS(=O)(=O)COC([NH])=O + [CH2]Cc1ccccc1	421.0
C-H	CS(=O)(=O)[CH]OC(=O)NCCc1ccccc1 + hydrogen atom, [H]	414.1
C-H	CS(=O)(=O)COC(=O)N[CH]Cc1ccccc1 + hydrogen atom, [H]	396.5
C-H	CS(=O)(=O)COC(=O)NC[CH]c1ccccc1 + hydrogen atom, [H]	381.6
C-O	[CH2]S(C)(=O)=O + [O]C(=O)NCCc1ccccc1	372.5
C-C	[CH2]NC(=O)OCS(C)(=O)=O + benzyl radical, [CH2]c1ccccc1	309.3
C-S	methyl radical, [CH3] + O=C(NCCc1ccccc1)OC[S](=O)=O	302.1
C-S	C[S](=O)=O + [CH2]OC(=O)NCCc1ccccc1	285.8

Cc1ccnc(Cl)c1

bond	radicals formed	bond dissociation enthalpy (kJ/mol)
C-H	Cc1[c]c(Cl)ncc1 + hydrogen atom, [H]	478.7
C-H	Cc1[c]cnc(Cl)c1 + hydrogen atom, [H]	477.3
C-H	Cc1c[c]nc(Cl)c1 + hydrogen atom, [H]	453.0
C-C	methyl radical, [CH3] + Clc1c[c]ccn1	435.8
C-Cl	Cc1c[c]ncc1 + chlorine atom, [Cl]	389.4
C-H	[CH2]c1ccnc(Cl)c1 + hydrogen atom, [H]	381.0

COc1cnnnc1F

bond	radicals formed	bond dissociation enthalpy (kJ/mol)
C-F	COc1[c]nnnc1 + fluorine atom, [F]	501.1
C-H	COc1[c]nnnc1F + hydrogen atom, [H]	450.9
C-O	methoxy radical, C[O] + Fc1[c]cnnn1	423.4
C-H	[CH2]Oc1cnnnc1F + hydrogen atom, [H]	417.3
C-O	methyl radical, [CH3] + [O]c1cnnnc1F	301.3

C#CC1CCN(CO)C1

bond	radicals formed	bond dissociation enthalpy (kJ/mol)
C-H	[C]#CC1CCN(CO)C1 + hydrogen atom, [H]	557.7
C-C	[C]#C + OCN1C[CH]CC1	512.0
O-H	C#CC1CCN(C[O])C1 + hydrogen atom, [H]	439.6
C-H	C#CC1[CH]CN(CO)C1 + hydrogen atom, [H]	412.2
C-H	C#CC1CCN([CH]O)C1 + hydrogen atom, [H]	391.3
C-H	C#CC1C[CH]N(CO)C1 + hydrogen atom, [H]	384.1
C-H	C#CC1[CH]N(CO)CC1 + hydrogen atom, [H]	379.7
C-O	C#CC1CCN([CH2])C1 + hydroxyl radical, [OH]	376.3
C-H	C#C[C]1CCN(CO)C1 + hydrogen atom, [H]	358.7
C-N	C#CC1CC[N]C1 + [CH2]O	329.8